**Tautomers, calculated (gas phase, 298.15 K, ±1.9 kJ/mol)**

tautomer A                  tautomer B                  ΔH (A to B) (kJ/mol)  ΔG (A to B) (kJ/mol)
C=C(O)Oc1cc(C#N)no1         CC(=O)Oc1cc(C#N)no1         -111                  -112
O=CN1CCC(Br)C=C1O           O=CN1CCC(Br)CC1=O           -54                   -56
NC1CCC(=C(O)O)C1            NC1CCC(C(=O)O)C1            -105                  -102
C=C(O)OOCc1ccc(OC)cc1       COc1ccc(COOC(C)=O)cc1       -99                   -101
O=S(=O)(C=[N+]([O-])O)NCCO  O=[N+]([O-])CS(=O)(=O)NCCO  -59                   -55
CN(C)C(O)=CC#N              CN(C)C(=O)CC#N              -52                   -54
OC1=CC(F)CCN1Cl             O=C1CC(F)CCN1Cl             -71                   -71